# Computed geometry (isolated molecules, Å, at the energy minimum)

## c1ccc([C@@H]2CC[C@H](c3ccccc3)CC2)cc1, C18H20

Rotational constants (GHz): 0.851, 0.228, 0.205

38
c1ccc([C@@H]2CC[C@H](c3ccccc3)CC2)cc1 C18H20
H -1.3901 -1.3100 -1.7796
C 2.7693 -2.5338 -3.0867
C -1.3972 0.8594 4.2533
C -1.8879 -0.1027 3.3824
C -0.2091 2.1953 -0.5341
H 0.9974 0.6640 0.3762
H 3.0144 -3.4580 0.1586
H -2.2777 2.5121 -0.1021
H -1.3541 0.6656 5.3156
H -2.9877 0.1442 -0.5313
H -0.8590 -1.0911 -0.1247
C -1.4991 1.3583 1.4806
C 0.8203 1.0755 -0.6217
H -2.2576 0.9742 -1.8845
H 0.1896 0.4048 -2.5466
H -2.2330 -1.0538 3.7639
C 3.1904 -3.2457 -1.9707
C -1.5597 1.6919 -0.0025
C 2.6914 -2.9102 -0.7158
C -1.0161 -0.5688 -1.0705
H -2.3384 -0.6191 1.3633
C -0.9689 2.0806 3.7422
C -1.0220 2.3222 2.3761
C 1.3429 -1.1502 -1.6956
H -0.5959 2.8468 4.4075
H 1.5287 -0.9437 -3.8195
H 1.7750 1.4648 -0.9795
H 1.3948 -1.6265 0.4017
H 3.9011 -4.0533 -2.0754
C -1.9413 0.1470 2.0125
H 0.1701 3.0070 0.0860
H -0.6946 3.2831 2.0015
C 0.3362 -0.0369 -1.5542
H 3.1505 -2.7858 -4.0663
C 1.7758 -1.8736 -0.5812
H -0.3682 2.6123 -1.5332
C -2.0436 0.5490 -0.8998
C 1.8533 -1.4949 -2.9458

## NC/C(CC(F)(F)F)=N/O, C4H7F3N2O

Rotational constants (GHz): 1.638, 1.044, 0.756

17
NC/C(CC(F)(F)F)=N/O C4H7F3N2O
H 0.6443 -1.8332 0.2817
F -1.5290 -1.8352 -1.2060
C -0.0346 -0.9978 0.4265
N 1.1164 0.1180 -1.4448
H -1.0640 1.6271 0.1407
C -1.4202 -1.4740 0.0735
H 0.1438 2.6115 1.8199
F -1.7621 -2.5307 0.8188
O 1.4287 -1.2010 -1.7898
H -0.0471 -0.7102 1.4762
H 1.9546 -1.0829 -2.5834
H 0.3495 2.2734 -0.7002
C 0.3958 0.1856 -0.3914
F -2.3448 -0.5242 0.2923
N 0.5789 1.8053 1.3950
C 0.0214 1.5664 0.0639
H 1.5684 2.0020 1.3273

## NC/C(CC(F)(F)F)=N\O, C4H7F3N2O

Rotational constants (GHz): 1.926, 0.937, 0.734

17
NC/C(CC(F)(F)F)=N\O C4H7F3N2O
C 0.7054 -0.0672 0.0601
H -1.2197 1.1011 2.4776
N -1.0235 0.9245 1.5037
F -0.5024 -1.1506 -2.3946
H 0.9475 0.8972 -1.8196
N 1.8099 -0.6703 -0.1638
H -0.3912 -1.1350 1.5266
C 0.1563 0.7107 -1.0981
C -0.0095 -0.1183 1.3865
F -1.9463 -0.3772 -1.0010
C -0.9395 -0.0276 -1.8246
H -0.2604 1.6530 -0.7493
F -1.4707 0.7314 -2.7882
H -1.8907 0.6324 1.0761
H 3.0624 -1.7565 0.6762
H 0.7409 0.0313 2.1611
O 2.2313 -1.3789 0.9712

## N#C[C@H]1CO[C@H](C2CC2)C1, C8H11NO

Rotational constants (GHz): 3.397, 0.713, 0.640

21
N#C[C@H]1CO[C@H](C2CC2)C1 C8H11NO
C -2.0032 1.0976 2.3626
C 0.0638 0.0532 -0.2618
H 1.3703 0.5768 -2.6118
C 2.5405 -0.2155 -0.8979
H 3.3571 -0.9019 -0.7390
H 2.6917 0.7733 -0.4898
H 0.4470 0.5419 1.8385
C -0.1330 -0.1597 1.2444
H 0.1626 -1.1702 1.5188
H 2.0377 -1.0962 -2.8771
C -2.1600 0.2979 0.0053
H -2.1014 -0.8996 1.8172
O -1.1956 -0.2933 -0.8332
H -2.2133 1.3783 -0.1654
C 1.1434 -0.7712 -0.8744
C 1.7524 -0.3320 -2.1717
H 0.2585 1.1166 -0.4607
H -3.1268 -0.1492 -0.2052
N -2.2721 1.9695 3.0734
C -1.6580 0.0198 1.4414
H 1.0386 -1.8360 -0.7139

## N#C[C@H]1CO[C@@H](C2CC2)C1, C8H11NO

Rotational constants (GHz): 3.501, 0.739, 0.711

21
N#C[C@H]1CO[C@@H](C2CC2)C1 C8H11NO
H -0.8807 -2.6247 -0.0012
H 1.1156 1.1672 -1.9450
H -2.0100 -1.1944 1.6067
C 0.3893 1.2227 -1.1441
H -1.4076 2.4170 -0.6879
C 0.6815 -1.1662 -0.3368
C 0.6880 2.1790 -0.0282
H -0.7905 -0.4456 -1.7489
H -0.1968 3.2747 -1.7567
H 1.6107 2.7365 -0.0723
C 0.4850 -2.8005 1.5604
C -0.3885 2.4984 -1.0323
H 1.4810 -0.7076 0.2459
O -1.2751 0.0616 0.1724
H 0.3585 1.9032 0.9624
N 1.0505 -3.4350 2.3446
C -1.0487 -0.8598 1.2239
C -0.2260 -1.9808 0.5870
H -0.4798 -0.3967 2.0360
H 1.1208 -1.7566 -1.1369
C -0.2770 -0.0926 -0.8492

## CP(C)c1c[nH]c(C(F)F)c1C(=O)OCS(C)(=O)=O, C10H14F2NO4PS

Rotational constants (GHz): 0.412, 0.217, 0.160

33
CP(C)c1c[nH]c(C(F)F)c1C(=O)OCS(C)(=O)=O C10H14F2NO4PS
H 1.1385 -1.9532 3.9629
N 2.6744 0.4537 0.9208
O -1.7245 -0.1888 -0.1354
C -1.7870 1.7124 -2.0032
O -0.6756 1.5332 -1.1565
H -0.8984 -0.3904 3.6868
C 1.7144 0.9858 0.1298
H -2.0780 -1.7137 3.5498
C 0.5451 0.2814 0.3714
H 1.6332 2.0258 -1.7768
O -2.5882 1.3402 -4.4281
C -1.5262 -0.7635 -3.3133
H -2.6963 1.2879 -1.5851
H 1.5970 -3.2702 2.8545
F 1.5754 3.2975 -0.2476
H 0.1583 -3.4253 3.8539
C -0.7335 0.4809 -0.2893
H 3.6284 0.7693 0.9231
H -1.8969 2.7750 -2.2054
H -1.3699 -1.2233 -4.2868
S -1.4722 0.9743 -3.6087
F 3.3915 2.2484 -0.8496
H 2.7834 -1.1272 2.3429
C 2.0328 2.1327 -0.7729
H -0.7285 -1.0430 -2.6310
H -2.4985 -1.0291 -2.9100
C 2.1573 -0.5738 1.6671
C 0.7611 -2.7190 3.2838
H -2.0707 -0.4236 2.3456
O -0.1354 1.3229 -3.9907
C -1.4392 -1.0306 2.9898
C 0.8244 -0.7216 1.3583
P -0.2961 -2.0250 1.9499